Conformers of FC[C@@H]1CC[C@H]1c1cccs1 (calculated, isolated molecules, atoms numbered as in the SMILES, hydrogens last, ±0.4 kJ/mol)

conformer: shape | relative energy (kJ/mol)
1: F1-C2-C3-C4 52°; C5-C6-C7-C8 -132° | 0.0
2: F1-C2-C3-C4 -71°; C5-C6-C7-C8 -123° | 3.8
3: F1-C2-C3-C4 -73°; C5-C6-C7-C8 104° | 6.0
4: F1-C2-C3-C4 50°; C5-C6-C7-C8 23° | 9.9
5: F1-C2-C3-C4 168°; C5-C6-C7-C8 84° | 11.6